Computed bonds broken and formed (gas phase, 298.15 K, bond dissociation enthalpies in kJ/mol, machine-learned potential, ±2 kJ/mol)

CCc1ccnc(C(=O)OC)c1 + CCl → COC(C)=O + CCc1ccnc(Cl)c1; broken C-C in CCc1ccnc(C(=O)OC)c1 419.8, C-Cl in CCl 349.7; formed C-C in COC(C)=O 395.3, C-Cl in CCc1ccnc(Cl)c1 389.5; ΔH 769.5 - 784.8 = -15.3 kJ/mol

CCc1ccnc(CN)c1 + ClCl → Cl + CC(Cl)c1ccnc(CN)c1; broken H-C in CCc1ccnc(CN)c1 368.0, Cl-Cl in ClCl 242.0; formed H-Cl in Cl 431.1, C-Cl in CC(Cl)c1ccnc(CN)c1 301.6; ΔH 610.0 - 732.7 = -122.7 kJ/mol